Calculated geometry and vibrations (isolated molecules, Å, at the energy minimum)

C=C[C@@H](S/C=C/C(=O)OC)C(C)=O, C9H12O3S:

Vibrational wavenumbers, cm⁻¹: 22, 40, 60, 69, 78, 92, 122, 149, 152, 193, 207, 226, 236, 275, 289, 335, 390, 409, 477, 559, 589, 645, 711, 719, 759, 849, 856, 884, 944, 952, 955, 984, 990, 1013, 1049, 1054, 1161, 1182, 1186, 1197, 1224, 1234, 1277, 1314, 1329, 1340, 1396, 1463, 1472, 1477, 1488, 1496, 1508, 1644, 1688, 1770, 1777, 3044, 3065, 3074, 3119, 3146, 3146, 3167, 3167, 3180, 3188, 3203, 3242
Zero-point energy: 122.5 kcal/mol
Entropy at 298.15 K (vibrations below 60 cm^-1 counted as 60): 529.2 J/(mol K)
Rotational constants (GHz): 1.225, 0.309, 0.296

25
C=C[C@@H](S/C=C/C(=O)OC)C(C)=O C9H12O3S
H 3.573 2.484 -3.074
C -3.762 -0.574 0.971
H 0.220 0.612 0.038
H -4.079 -1.536 1.351
O 2.268 0.886 -3.299
O -0.274 0.745 2.410
O 1.478 2.098 -1.577
H 3.361 1.809 -4.715
H -0.519 -1.668 4.175
H -4.529 0.095 0.609
H 2.097 2.838 -3.983
C 0.217 -1.356 3.432
H -2.173 0.744 0.574
H 0.594 -2.252 2.940
H -1.801 -2.031 1.867
C -2.477 -0.226 0.946
H 1.164 -1.107 -2.338
C -1.388 -1.119 1.435
C 0.334 -0.289 -0.555
C 1.013 -0.242 -1.708
S -0.336 -1.761 0.078
C 2.862 2.089 -3.795
C 1.588 1.040 -2.148
H 1.025 -0.827 3.927
C -0.456 -0.451 2.439

C=C[C@@H](S/C=C\C(=O)OC)S(C)(=O)=O, C8H12O4S2:

Vibrational wavenumbers, cm⁻¹: 27, 48, 55, 79, 83, 97, 147, 154, 174, 181, 194, 216, 231, 273, 312, 329, 367, 388, 398, 422, 511, 513, 566, 596, 678, 710, 716, 782, 817, 826, 846, 952, 958, 959, 967, 973, 992, 1026, 1050, 1096, 1145, 1186, 1193, 1220, 1220, 1244, 1274, 1328, 1349, 1368, 1405, 1453, 1457, 1466, 1480, 1497, 1508, 1630, 1686, 1749, 3048, 3065, 3066, 3147, 3156, 3171, 3181, 3184, 3185, 3202, 3223, 3248
Zero-point energy: 123.6 kcal/mol
Entropy at 298.15 K (vibrations below 60 cm^-1 counted as 60): 540.3 J/(mol K)
Rotational constants (GHz): 1.148, 0.270, 0.241

26
C=C[C@@H](S/C=C\C(=O)OC)S(C)(=O)=O C8H12O4S2
C -0.496 2.206 -2.164
S -0.401 0.086 -0.406
H 2.475 0.619 -0.707
H -0.915 1.689 -4.148
H 2.367 1.770 -2.083
O 1.314 3.933 -0.622
H -0.640 1.101 1.769
O 1.407 2.309 1.249
C -0.654 0.121 1.315
C -0.282 1.863 -0.719
O -0.648 -2.560 0.341
H -1.814 -4.729 1.220
C 2.523 1.659 -1.013
H -0.396 3.260 -2.385
C -0.822 -2.314 1.515
H -0.888 0.278 -2.957
C -1.017 -4.595 1.946
S 1.285 2.576 -0.155
H 3.466 2.110 -0.715
H -1.004 2.402 -0.098
O -1.024 -3.255 2.449
H -0.064 -4.815 1.472
C -0.775 1.338 -3.136
C -0.836 -0.966 2.081
H -0.990 -0.855 3.144
H -1.173 -5.230 2.810

C=C[C@@H](S/C=C/C(=O)OC)[N+](=O)[O-], C7H9NO4S:

Vibrational wavenumbers, cm⁻¹: 17, 28, 48, 58, 74, 79, 151, 156, 193, 210, 229, 240, 263, 303, 340, 394, 473, 494, 603, 692, 705, 721, 757, 840, 853, 862, 911, 955, 966, 971, 982, 1013, 1051, 1175, 1186, 1196, 1224, 1237, 1278, 1280, 1318, 1342, 1381, 1463, 1478, 1496, 1508, 1618, 1650, 1692, 1777, 3066, 3132, 3148, 3154, 3174, 3182, 3200, 3205, 3251
Zero-point energy: 100.7 kcal/mol
Entropy at 298.15 K (vibrations below 60 cm^-1 counted as 60): 514.5 J/(mol K)
Rotational constants (GHz): 1.609, 0.282, 0.264

22
C=C[C@@H](S/C=C/C(=O)OC)[N+](=O)[O-] C7H9NO4S
H -1.305 2.879 2.865
N 0.945 1.351 2.227
H -0.495 0.634 -2.414
C 1.327 -2.231 -4.344
C -0.520 0.979 2.091
H -2.174 0.186 4.076
O 1.181 -2.137 -1.731
C -2.130 1.258 3.936
H 0.334 -0.759 0.204
H -0.563 -0.080 2.329
H -2.744 1.870 4.579
O 0.645 -1.159 -3.684
C 0.654 -1.241 -2.344
H 0.863 -3.181 -4.098
C -0.144 -0.010 -0.416
H 2.371 -2.255 -4.041
H 1.239 -2.022 -5.404
O 1.224 2.528 2.356
S -1.031 1.255 0.385
C -1.356 1.808 3.005
O 1.740 0.425 2.171
C -0.061 -0.097 -1.748

C=C[C@@H](S/C=C\C(=O)OC)c1ccc(OC)cc1, C14H16O3S:

Vibrational wavenumbers, cm⁻¹: 23, 32, 38, 44, 74, 87, 95, 114, 138, 149, 172, 177, 188, 246, 265, 274, 279, 348, 370, 381, 387, 406, 422, 484, 541, 550, 569, 641, 650, 680, 716, 733, 771, 801, 810, 815, 825, 844, 871, 934, 948, 956, 959, 973, 974, 1014, 1031, 1052, 1082, 1124, 1148, 1183, 1186, 1189, 1192, 1199, 1213, 1220, 1241, 1261, 1285, 1297, 1319, 1338, 1358, 1403, 1450, 1464, 1479, 1480, 1496, 1507, 1509, 1518, 1554, 1620, 1630, 1663, 1681, 1753, 3022, 3063, 3065, 3091, 3141, 3144, 3159, 3163, 3170, 3177, 3177, 3178, 3207, 3217, 3221, 3237
Zero-point energy: 170.6 kcal/mol
Entropy at 298.15 K (vibrations below 60 cm^-1 counted as 60): 592.3 J/(mol K)
Rotational constants (GHz): 0.720, 0.150, 0.131

34
C=C[C@@H](S/C=C\C(=O)OC)c1ccc(OC)cc1 C14H16O3S
H -6.607 -1.614 1.426
H 2.602 4.511 -3.630
H 3.234 -0.164 0.006
C 2.871 2.815 -1.649
H 4.110 5.354 -3.179
H 2.879 -2.574 1.258
C 2.379 -2.788 0.323
H -1.294 -1.002 -1.081
C 3.255 4.799 -2.811
S 1.011 0.681 -0.289
C -1.608 -1.075 -0.047
H -0.382 -1.037 3.098
C -2.965 -1.212 0.235
C 2.736 0.694 -0.428
C -2.446 -1.227 2.590
H -2.791 -1.285 3.612
C 3.480 1.645 -1.019
O -4.680 -1.426 1.949
H -5.477 -2.364 0.278
H -3.672 -1.252 -0.579
H 4.555 1.555 -1.043
C -5.652 -1.502 0.924
O 1.681 3.029 -1.703
C -0.661 -1.013 0.969
H 1.357 -0.769 1.602
H -5.663 -0.593 0.321
C 1.349 -2.051 -0.093
H 2.737 -3.628 -0.253
C -3.386 -1.291 1.560
H 2.689 5.392 -2.098
O 3.797 3.639 -2.175
C -1.102 -1.088 2.292
C 0.810 -0.881 0.665
H 0.856 -2.280 -1.031

C=C[C@@H](S/C=C\C(=O)OC)c1ccccc1, C13H14O2S:

Vibrational wavenumbers, cm⁻¹: 26, 39, 45, 51, 86, 92, 117, 149, 160, 181, 194, 239, 272, 297, 359, 370, 388, 403, 409, 522, 569, 574, 626, 678, 681, 709, 717, 754, 785, 815, 818, 857, 861, 929, 936, 955, 960, 971, 987, 1006, 1014, 1019, 1050, 1052, 1097, 1147, 1173, 1186, 1189, 1197, 1201, 1220, 1240, 1262, 1286, 1319, 1339, 1368, 1403, 1457, 1479, 1489, 1496, 1509, 1532, 1621, 1633, 1652, 1681, 1752, 3063, 3066, 3142, 3143, 3164, 3170, 3174, 3177, 3179, 3188, 3198, 3208, 3216, 3238
Zero-point energy: 150.1 kcal/mol
Entropy at 298.15 K (vibrations below 60 cm^-1 counted as 60): 543.5 J/(mol K)
Rotational constants (GHz): 0.958, 0.212, 0.186

30
C=C[C@@H](S/C=C\C(=O)OC)c1ccccc1 C13H14O2S
C -0.484 2.780 -1.489
C 3.297 0.700 0.555
C 0.153 1.911 -0.686
H 0.969 0.563 1.693
H 0.143 -3.116 4.362
C 0.162 -3.865 1.059
H 0.661 -0.881 3.454
C 0.050 -4.054 2.433
H -0.179 -5.033 2.829
C 0.455 -2.606 0.549
H 4.251 0.692 0.047
H -3.720 4.068 -4.079
H 2.448 -0.816 -0.627
C 0.638 -1.521 1.408
H -0.070 3.762 -1.664
O -2.294 1.358 -2.056
O -2.224 3.452 -2.882
C -3.455 3.162 -3.548
H 1.092 2.208 -0.233
S -0.373 0.310 -0.290
C 2.312 -0.123 0.195
H -3.324 2.334 -4.241
C 0.522 -1.718 2.782
H 3.175 1.393 1.377
H -4.224 2.899 -2.826
H 0.530 -2.463 -0.521
C 0.979 -0.153 0.870
C -1.741 2.432 -2.148
H 0.019 -4.697 0.385
C 0.230 -2.978 3.294

C=C[C@@H](S/C=C/C(C)(C)C)[S@](C)=O, C10H18OS2:

Vibrational wavenumbers, cm⁻¹: 21, 34, 58, 64, 82, 111, 160, 175, 198, 213, 232, 236, 247, 281, 294, 306, 322, 339, 344, 382, 389, 425, 455, 473, 509, 556, 685, 740, 768, 817, 843, 858, 944, 947, 948, 950, 957, 960, 962, 971, 1003, 1015, 1050, 1058, 1109, 1146, 1205, 1211, 1226, 1244, 1277, 1308, 1322, 1327, 1328, 1397, 1402, 1428, 1456, 1458, 1470, 1486, 1491, 1493, 1510, 1510, 1525, 1660, 1680, 3025, 3027, 3033, 3043, 3075, 3101, 3104, 3108, 3109, 3112, 3113, 3124, 3148, 3152, 3159, 3162, 3208, 3244
Zero-point energy: 163.1 kcal/mol
Entropy at 298.15 K (vibrations below 60 cm^-1 counted as 60): 547.4 J/(mol K)
Rotational constants (GHz): 1.098, 0.289, 0.264

31
C=C[C@@H](S/C=C/C(C)(C)C)[S@](C)=O C10H18OS2
S -1.522 2.079 2.084
C -0.371 0.644 2.304
C 0.625 0.574 -2.941
H 2.792 -2.005 -2.172
C 0.525 -1.096 -1.060
C 0.987 -0.829 -2.468
O -1.695 2.286 0.626
H -2.963 1.086 3.718
C -3.026 1.284 2.650
H 1.256 1.510 4.320
H 3.002 -0.276 -1.875
H -0.750 -1.757 -3.386
S -0.777 -0.783 1.278
C 0.517 0.780 4.623
C 0.335 -1.864 -3.391
H 1.075 1.335 -2.303
H 2.873 -0.880 -3.532
H -3.822 1.997 2.448
C -0.335 0.252 3.744
H 0.690 -1.734 -4.414
H -3.175 0.373 2.074
H -0.491 0.727 -0.605
H 0.588 1.052 1.985
H 0.990 0.725 -3.957
C 2.507 -1.008 -2.513
H 0.787 -2.072 -0.659
H 0.579 -2.878 -3.072
H -1.066 -0.480 4.067
C -0.178 -0.259 -0.294
H 0.498 0.488 5.662
H -0.454 0.728 -2.943